# Conformers (computed, isolated molecules, atoms numbered as in the SMILES, hydrogens last, from a machine-learned potential, ±0.1 kcal/mol)

## C=CO[C@H](/C=C/CC#N)CF

conformer: shape | energy above the lowest (kcal/mol)
1: C1-C2-O3-C4 8°; C2-O3-C4-C5 -82°; O3-C4-C5-C6 -8°; C5-C6-C7-C8 2°; O3-C4-C10-F11 -70° | 0.00
2: C1-C2-O3-C4 7°; C2-O3-C4-C5 -83°; O3-C4-C5-C6 -5°; C5-C6-C7-C8 -2°; O3-C4-C10-F11 -178° | 0.78
3: C1-C2-O3-C4 170°; C2-O3-C4-C5 -79°; O3-C4-C5-C6 -7°; C5-C6-C7-C8 1°; O3-C4-C10-F11 -70° | 0.95
4: C1-C2-O3-C4 8°; C2-O3-C4-C5 -82°; O3-C4-C5-C6 -7°; C5-C6-C7-C8 -119°; O3-C4-C10-F11 -70° | 1.42
5: C1-C2-O3-C4 -160°; C2-O3-C4-C5 -156°; O3-C4-C5-C6 4°; C5-C6-C7-C8 0°; O3-C4-C10-F11 -176° | 2.14

## C=CO[C@H](/C=C\CC#N)CF

1: C1-C2-O3-C4 1°; C2-O3-C4-C5 -75°; O3-C4-C5-C6 153°; C5-C6-C7-C8 -108°; O3-C4-C10-F11 -174° | 0.00
2: C1-C2-O3-C4 4°; C2-O3-C4-C5 -72°; O3-C4-C5-C6 -31°; C5-C6-C7-C8 -156°; O3-C4-C10-F11 67° | 0.74
3: C1-C2-O3-C4 3°; C2-O3-C4-C5 -75°; O3-C4-C5-C6 161°; C5-C6-C7-C8 113°; O3-C4-C10-F11 -67° | 0.90
4: C1-C2-O3-C4 5°; C2-O3-C4-C5 -75°; O3-C4-C5-C6 -30°; C5-C6-C7-C8 115°; O3-C4-C10-F11 -67° | 1.06
5: C1-C2-O3-C4 5°; C2-O3-C4-C5 -76°; O3-C4-C5-C6 -20°; C5-C6-C7-C8 -145°; O3-C4-C10-F11 -176° | 1.44

## CC(C)(C)CO/C=C/c1ccc(Cl)cc1

1: C1-C2-C5-O6 61°; C2-C5-O6-C7 178°; C5-O6-C7-C8 1°; C7-C8-C9-C10 -158° | 0.00
2: C1-C2-C5-O6 -179°; C2-C5-O6-C7 -174°; C5-O6-C7-C8 -163°; C7-C8-C9-C10 -159° | 1.73
3: C1-C2-C5-O6 -63°; C2-C5-O6-C7 95°; C5-O6-C7-C8 -167°; C7-C8-C9-C10 -158° | 2.02
4: C1-C2-C5-O6 178°; C2-C5-O6-C7 95°; C5-O6-C7-C8 -171°; C7-C8-C9-C10 -178° | 2.07
5: C1-C2-C5-O6 63°; C2-C5-O6-C7 -106°; C5-O6-C7-C8 4°; C7-C8-C9-C10 -175° | 2.76